Geometry, calculated (gas phase, Å, at the energy minimum)

CC(C)CBB(O)O, C4H12B2O2:

Rotational constants (GHz): 3.190, 1.031, 0.986

20
CC(C)CBB(O)O C4H12B2O2
C 1.623 -0.368 0.304
C 0.230 -0.286 0.917
C 0.311 -0.397 2.434
C -0.461 1.007 0.489
B -0.889 1.176 -1.000
B -1.025 -0.124 -2.095
O -0.241 -0.305 -3.209
O -1.980 -1.073 -1.871
H 1.584 -0.333 -0.786
H 2.236 0.470 0.646
H 2.129 -1.290 0.589
H -0.361 -1.126 0.540
H 0.890 0.433 2.844
H 0.794 -1.325 2.740
H -0.681 -0.367 2.885
H 0.087 1.878 0.865
H -1.446 1.084 0.988
H -1.201 2.279 -1.350
H 0.386 0.401 -3.362
H -1.988 -1.735 -2.568

CN[C@@H]1CNC[C@@H]2CCC[C@@H](C[C@@H]3CC[C@@H]4NCS[C@H]4CC3)[C@@H]21, C19H35N3S:

Rotational constants (GHz): 0.472, 0.106, 0.099

58
CN[C@@H]1CNC[C@@H]2CCC[C@@H](C[C@@H]3CC[C@@H]4NCS[C@H]4CC3)[C@@H]21 C19H35N3S
C 1.621 0.199 -3.839
N 2.223 -0.415 -2.665
C 2.869 0.541 -1.777
C 3.739 -0.214 -0.775
N 4.568 0.660 0.045
C 3.763 1.690 0.695
C 2.859 2.476 -0.259
C 2.083 3.567 0.470
C 1.015 2.984 1.383
C 0.096 2.065 0.593
C 0.826 0.934 -0.143
C -0.196 0.097 -0.920
C -1.313 -0.554 -0.095
C -0.711 -1.367 1.058
C -1.623 -2.390 1.746
C -3.081 -1.968 1.872
N -3.719 -2.599 3.025
C -5.127 -2.298 2.952
S -5.635 -2.332 1.170
C -3.897 -2.341 0.623
C -3.673 -1.450 -0.587
C -2.213 -1.369 -1.034
C 1.928 1.528 -1.050
H 2.297 0.892 -4.357
H 1.318 -0.579 -4.538
H 0.728 0.752 -3.554
H 2.926 -1.076 -2.971
H 3.552 1.186 -2.362
H 3.106 -0.814 -0.117
H 4.392 -0.908 -1.308
H 5.250 1.111 -0.553
H 3.168 1.197 1.466
H 4.436 2.378 1.211
H 3.520 2.961 -0.987
H 2.775 4.197 1.034
H 1.598 4.212 -0.270
H 0.435 3.786 1.843
H 1.478 2.428 2.202
H -0.658 1.642 1.257
H -0.445 2.659 -0.154
H 1.303 0.295 0.607
H 0.325 -0.689 -1.466
H -0.663 0.747 -1.669
H -1.941 0.234 0.333
H -0.349 -0.666 1.814
H 0.173 -1.893 0.685
H -1.235 -2.582 2.747
H -1.588 -3.342 1.210
H -3.155 -0.886 2.026
H -3.591 -3.603 2.951
H -5.715 -3.016 3.516
H -5.310 -1.296 3.335
H -3.635 -3.370 0.355
H -4.037 -0.445 -0.358
H -4.285 -1.822 -1.412
H -2.195 -0.895 -2.018
H -1.799 -2.373 -1.176
H 1.418 2.136 -1.809

CN[C@@H]1CNC[C@@H]2CCC[C@H](C[C@@H]3CC[C@@H]4NCS[C@H]4CC3)[C@H]21, C19H35N3S:

Rotational constants (GHz): 0.508, 0.097, 0.089

58
CN[C@@H]1CNC[C@@H]2CCC[C@H](C[C@@H]3CC[C@@H]4NCS[C@H]4CC3)[C@H]21 C19H35N3S
C -0.974 -2.406 3.608
N -0.790 -1.016 3.230
C 0.594 -0.632 2.955
C 1.504 -0.664 4.193
N 1.346 0.504 5.046
C 1.707 1.744 4.347
C 1.763 1.615 2.822
C 1.788 2.996 2.182
C 1.855 2.900 0.667
C 0.688 2.077 0.136
C 0.622 0.684 0.760
C -0.573 -0.106 0.224
C -0.682 -0.250 -1.299
C -1.944 -1.067 -1.617
C -2.626 -0.763 -2.950
C -1.692 -0.565 -4.136
N -2.437 -0.667 -5.384
C -1.475 -0.677 -6.453
S -0.074 -1.756 -5.923
C -0.475 -1.520 -4.156
C 0.715 -0.949 -3.392
C 0.570 -0.922 -1.871
C 0.602 0.767 2.297
H -0.415 -2.727 4.494
H -2.031 -2.590 3.791
H -0.667 -3.039 2.774
H -1.181 -0.400 3.932
H 0.976 -1.366 2.235
H 1.305 -1.559 4.782
H 2.551 -0.723 3.888
H 0.389 0.557 5.367
H 2.680 2.092 4.706
H 0.981 2.517 4.609
H 2.697 1.109 2.548
H 2.631 3.571 2.574
H 0.877 3.533 2.469
H 2.796 2.424 0.374
H 1.850 3.895 0.219
H -0.252 2.600 0.347
H 0.762 1.994 -0.950
H 1.549 0.156 0.499
H -1.486 0.372 0.591
H -0.578 -1.109 0.659
H -0.790 0.747 -1.742
H -2.679 -0.908 -0.826
H -1.680 -2.127 -1.567
H -3.313 -1.582 -3.186
H -3.239 0.135 -2.857
H -1.279 0.449 -4.108
H -2.941 -1.548 -5.386
H -1.100 0.330 -6.621
H -1.898 -1.068 -7.373
H -0.753 -2.496 -3.750
H 1.609 -1.525 -3.637
H 0.893 0.063 -3.768
H 0.596 -1.947 -1.485
H 1.460 -0.427 -1.479
H -0.331 1.269 2.593

CN[C@@H]1CNC[C@H]2CCC[C@@H](C[C@@H]3CC[C@@H]4SCN[C@@H]4CC3)[C@H]21, C19H35N3S:

Rotational constants (GHz): 0.444, 0.115, 0.112

58
CN[C@@H]1CNC[C@H]2CCC[C@@H](C[C@@H]3CC[C@@H]4SCN[C@@H]4CC3)[C@H]21 C19H35N3S
C -1.014 -1.403 -3.429
N -0.518 -1.009 -2.115
C 0.721 -1.682 -1.732
C 0.412 -3.169 -1.510
N 1.534 -3.976 -1.060
C 2.138 -3.412 0.138
C 2.530 -1.942 0.005
C 3.735 -1.757 -0.920
C 4.130 -0.290 -1.061
C 2.936 0.575 -1.447
C 1.781 0.381 -0.465
C 0.722 1.473 -0.648
C -0.560 1.343 0.178
C -1.566 2.389 -0.313
C -2.664 2.794 0.666
C -3.421 1.655 1.349
S -4.996 2.286 2.025
C -4.309 2.334 3.752
N -2.902 2.028 3.686
C -2.734 1.059 2.602
C -1.290 0.577 2.483
C -0.298 1.423 1.685
C 1.320 -1.093 -0.444
H -1.776 -0.694 -3.746
H -0.227 -1.433 -4.195
H -1.480 -2.385 -3.386
H -0.357 -0.015 -2.132
H 1.462 -1.615 -2.546
H 0.024 -3.612 -2.426
H -0.380 -3.231 -0.757
H 2.225 -4.047 -1.796
H 3.008 -4.012 0.408
H 1.409 -3.515 0.947
H 2.821 -1.585 1.000
H 3.513 -2.163 -1.910
H 4.576 -2.335 -0.528
H 4.522 0.066 -0.103
H 4.934 -0.184 -1.790
H 3.227 1.628 -1.461
H 2.604 0.331 -2.461
H 2.209 0.539 0.533
H 0.459 1.573 -1.708
H 1.195 2.429 -0.395
H -0.986 0.356 -0.018
H -2.026 2.018 -1.234
H -1.024 3.299 -0.589
H -3.389 3.408 0.131
H -2.255 3.451 1.439
H -3.660 0.866 0.633
H -4.483 3.312 4.191
H -4.826 1.574 4.332
H -2.385 2.870 3.462
H -3.335 0.194 2.896
H -0.933 0.444 3.506
H -1.305 -0.415 2.027
H 0.697 1.032 1.901
H -0.288 2.464 2.022
H 0.545 -1.200 0.326